Computed acidities (isolated molecules, 298.15 K, from a machine-learned potential, ±0.03 eV)

**C#CN1CCCSC1**

ion formed,atom,deprotonation enthalpy (eV)
[C-]#CN1CCCSC1,C,16.353

**C#CN1COC2C(CC2S(=O)(=O)COCS(N)(=O)=O)C1**

ion formed,atom,deprotonation enthalpy (eV)
C#CN1COC2C(CC2S(=O)(=O)COCS([NH-])(=O)=O)C1,N,14.300
C#CN1COC2[C-](S(=O)(=O)COCS(N)(=O)=O)CC2C1,C,15.099
[C-]#CN1COC2C(CC2S(=O)(=O)COCS(N)(=O)=O)C1,C,15.272
C#CN1COC2C(CC2S(=O)(=O)CO[CH-]S(N)(=O)=O)C1,C,15.357
C#CN1COC2C(CC2S(=O)(=O)[CH-]OCS(N)(=O)=O)C1,C,15.586

**C#CN1c2ocnc2CCC1C=NOC(=O)O**

ion formed,atom,deprotonation enthalpy (eV)
C#CN1c2ocnc2CCC1C=NOC(=O)[O-],O,14.216
[C-]#CN1c2ocnc2CCC1C=NOC(=O)O,C,15.626

**C#CNC#CC1CNCC(C(N)C(=O)OC)C1**

ion formed,atom,deprotonation enthalpy (eV)
C#C[N-]C#CC1CNCC(C(N)C(=O)OC)C1,N,14.428
C#CNC#CC1CNCC([C-](N)C(=O)OC)C1,C,15.885
[C-]#CNC#CC1CNCC(C(N)C(=O)OC)C1,C,15.912
C#CNC#CC1C[N-]CC(C(N)C(=O)OC)C1,N,16.608
C#CNC#CC1CNCC(C([NH-])C(=O)OC)C1,N,16.645

**C#CNC(=Nc1nccs1)c1nsc(CO)n1**

ion formed,atom,deprotonation enthalpy (eV)
C#C[N-]C(=Nc1nccs1)c1nsc(CO)n1,N,14.308
C#CNC(=Nc1nccs1)c1nsc(C[O-])n1,O,15.053
[C-]#CNC(=Nc1nccs1)c1nsc(CO)n1,C,15.710

**C#CNCC1(C)CCCC1NN**

ion formed,atom,deprotonation enthalpy (eV)
C#C[N-]CC1(C)CCCC1NN,N,15.288
[C-]#CNCC1(C)CCCC1NN,C,16.142
C#CNCC1(C)CCCC1[N-]N,N,16.280

**C#CNCSc1nc(Sc2cc(C=NO)ncn2)n(C=O)n1**

ion formed,atom,deprotonation enthalpy (eV)
C#CNCSc1nc(Sc2cc(C=N[O-])ncn2)n(C=O)n1,O,14.326
[C-]#CNCSc1nc(Sc2cc(C=NO)ncn2)n(C=O)n1,C,15.833

**C#CNS(=O)(=O)C1CCCc2cccnc21**

ion formed,atom,deprotonation enthalpy (eV)
C#C[N-]S(=O)(=O)C1CCCc2cccnc21,N,14.302
C#CNS(=O)(=O)[C-]1CCCc2cccnc21,C,14.974
[C-]#CNS(=O)(=O)C1CCCc2cccnc21,C,15.901

**C#CNc1c[nH]nc1C(B(O)O)c1nnsn1**

ion formed,atom,deprotonation enthalpy (eV)
C#C[N-]c1c[nH]nc1C(B(O)O)c1nnsn1,N,14.468
C#CNc1c[n-]nc1C(B(O)O)c1nnsn1,N,14.522
C#CNc1c[nH]nc1C(B([O-])O)c1nnsn1,O,14.539
[C-]#CNc1c[nH]nc1C(B(O)O)c1nnsn1,C,16.072

**C#CNc1ccc(C#CC=C)cc1OC1CSCCCC(N)C1**

ion formed,atom,deprotonation enthalpy (eV)
C#C[N-]c1ccc(C#CC=C)cc1OC1CSCCCC(N)C1,N,14.619
[C-]#CNc1ccc(C#CC=C)cc1OC1CSCCCC(N)C1,C,16.082

**C#CNc1cccc(C(N)=O)c1C=C**

ion formed,atom,deprotonation enthalpy (eV)
C#C[N-]c1cccc(C(N)=O)c1C=C,N,14.627
C#CNc1cccc(C([NH-])=O)c1C=C,N,15.233
[C-]#CNc1cccc(C(N)=O)c1C=C,C,16.066